## Computed enthalpies of homolysis of C=CNC(C=C)CCO (gas phase, 298.15 K, ±0.5 kcal/mol)

bond  radicals formed                             enthalpy of homolysis (kcal/mol)
C-N   [CH]=C (vinyl radical) + C=CC([NH])CCO      99.1
C-N   C=C[NH] + C=C[CH]CCO                        59.1
C-C   C=CN[CH]CCO + [CH]=C (vinyl radical)        91.3
C-C   C=C[CH]NC=C + [CH2]CO                       68.9
C-C   [CH2]C(C=C)NC=C + [CH2]O                    88.7
C-O   [CH2]CC(C=C)NC=C + [OH] (hydroxyl radical)  94.5
C-H   [CH]=CNC(C=C)CCO + [H] (hydrogen atom)      112.9
C-H   C=[C]NC(C=C)CCO + [H] (hydrogen atom)       107.2
N-H   C=C[N]C(C=C)CCO + [H] (hydrogen atom)       84.6
C-H   C=CN[C](C=C)CCO + [H] (hydrogen atom)       79.1
C-H   C=[C]C(CCO)NC=C + [H] (hydrogen atom)       108.0
C-H   [CH]=CC(CCO)NC=C + [H] (hydrogen atom)      111.2
C-H   C=CNC([CH]CO)C=C + [H] (hydrogen atom)      101.2
C-H   C=CNC(C=C)C[CH]O + [H] (hydrogen atom)      93.5
O-H   C=CNC(C=C)CC[O] + [H] (hydrogen atom)       104.6